# Computed conformers of Fc1cccc(/C=C\OC(F)(F)F)c1 (gas phase, atoms numbered as in the SMILES, hydrogens last, from a machine-learned potential, ±0.1 kcal/mol)

conformer: shape | relative energy (kcal/mol)
- 1: C5-C6-C7-C8 -178°; C7-C8-O9-C10 -179°; C8-O9-C10-F11 180° | 0.00
- 2: C5-C6-C7-C8 -3°; C7-C8-O9-C10 -178°; C8-O9-C10-F11 60° | 0.16
- 3: C5-C6-C7-C8 4°; C7-C8-O9-C10 171°; C8-O9-C10-F11 179° | 0.19
- 4: C5-C6-C7-C8 91°; C7-C8-O9-C10 -1°; C8-O9-C10-F11 61° | 7.86